# Computed acidities (gas phase, 298.15 K, ±0.02 eV)

## CNS(=O)(=O)c1cccc(C(C)=O)c1

| ion formed | atom | deprotonation enthalpy (eV) |
| --- | --- | --- |
| C[N-]S(=O)(=O)c1cccc(C(C)=O)c1 | N | 14.697 |
| [CH2-]C(=O)c1cccc(S(=O)(=O)NC)c1 | C | 15.317 |

## CNS(=O)(=O)c1cccc(C)c1

| ion formed | atom | deprotonation enthalpy (eV) |
| --- | --- | --- |
| C[N-]S(=O)(=O)c1cccc(C)c1 | N | 14.965 |

## CNS(=O)(=O)c1cccc(C2CC2)c1

| ion formed | atom | deprotonation enthalpy (eV) |
| --- | --- | --- |
| C[N-]S(=O)(=O)c1cccc(C2CC2)c1 | N | 14.949 |

## CNS(=O)(=O)c1cccc(CN)c1

| ion formed | atom | deprotonation enthalpy (eV) |
| --- | --- | --- |
| C[N-]S(=O)(=O)c1cccc(CN)c1 | N | 14.878 |
| CNS(=O)(=O)c1cccc(C[NH-])c1 | N | 16.434 |

## CNS(=O)(=O)c1cccc(CO)c1

| ion formed | atom | deprotonation enthalpy (eV) |
| --- | --- | --- |
| C[N-]S(=O)(=O)c1cccc(CO)c1 | N | 14.812 |
| CNS(=O)(=O)c1cccc(C[O-])c1 | O | 15.571 |

## CNS(=O)(=O)c1cccc(Cl)c1

| ion formed | atom | deprotonation enthalpy (eV) |
| --- | --- | --- |
| C[N-]S(=O)(=O)c1cccc(Cl)c1 | N | 14.748 |

## CNS(=O)(=O)c1cccc(N)c1

| ion formed | atom | deprotonation enthalpy (eV) |
| --- | --- | --- |
| C[N-]S(=O)(=O)c1cccc(N)c1 | N | 15.007 |
| CNS(=O)(=O)c1cccc([NH-])c1 | N | 15.332 |

## CNS(=O)(=O)c1cccc(O)c1

| ion formed | atom | deprotonation enthalpy (eV) |
| --- | --- | --- |
| CNS(=O)(=O)c1cccc([O-])c1 | O | 14.545 |
| C[N-]S(=O)(=O)c1cccc(O)c1 | N | 14.870 |

## CNS(=O)(=O)c1cccc(S(C)(=O)=O)c1

| ion formed | atom | deprotonation enthalpy (eV) |
| --- | --- | --- |
| C[N-]S(=O)(=O)c1cccc(S(C)(=O)=O)c1 | N | 14.598 |
| [CH2-]S(=O)(=O)c1cccc(S(=O)(=O)NC)c1 | C | 15.379 |

## CNS(=O)(=O)c1ccccc1

| ion formed | atom | deprotonation enthalpy (eV) |
| --- | --- | --- |
| C[N-]S(=O)(=O)c1ccccc1 | N | 14.936 |

## COC(=O)CNS(=O)(=O)c1cccc(Br)c1

| ion formed | atom | deprotonation enthalpy (eV) |
| --- | --- | --- |
| COC(=O)C[N-]S(=O)(=O)c1cccc(Br)c1 | N | 14.598 |
| COC(=O)[CH-]NS(=O)(=O)c1cccc(Br)c1 | C | 15.145 |

## COC(=O)CNS(=O)(=O)c1cccc(C#N)c1

| ion formed | atom | deprotonation enthalpy (eV) |
| --- | --- | --- |
| COC(=O)C[N-]S(=O)(=O)c1cccc(C#N)c1 | N | 14.420 |
| COC(=O)[CH-]NS(=O)(=O)c1cccc(C#N)c1 | C | 14.979 |